# Proton affinities, calculated (gas phase, 298.15 K, machine-learned potential, ±1.9 kJ/mol)

## OCCCC(F)F

ion formed      atom  proton affinity (kJ/mol)
[OH2+]CCCC(F)F  O     812

## OCCCC1CCC1

ion formed       atom  proton affinity (kJ/mol)
[OH2+]CCCC1CCC1  O     794

## C#CCC(Cl)P(C)C

ion formed          atom  proton affinity (kJ/mol)
C#CCC(Cl)[PH+](C)C  P     937